Conformers (calculated, isolated molecules, atoms numbered as in the SMILES, hydrogens last, ±0.1 kcal/mol):

**OCCO[C@H]1CCC[C@@H]2CCC[C@@H]21**

| conformer | shape | relative energy (kcal/mol) |
| --- | --- | --- |
| 1 | H14-O1-C2-C3 50°; O1-C2-C3-O4 -60°; C2-C3-O4-C5 163°; C3-O4-C5-C6 67°; O4 on C5 axial; C10 on C9 equatorial; C12 on C13 axial | 0.00 |
| 2 | H14-O1-C2-C3 50°; O1-C2-C3-O4 -60°; C2-C3-O4-C5 169°; C3-O4-C5-C6 155°; O4 on C5 axial; C10 on C9 equatorial; C12 on C13 axial | 0.37 |
| 3 | H14-O1-C2-C3 -42°; O1-C2-C3-O4 56°; C2-C3-O4-C5 87°; C3-O4-C5-C6 84°; O4 on C5 axial; C10 on C9 equatorial; C12 on C13 axial; hydrogen bond O1-H···O4 2.26 Å | 1.31 |
| 4 | H14-O1-C2-C3 43°; O1-C2-C3-O4 -55°; C2-C3-O4-C5 -88°; C3-O4-C5-C6 151°; O4 on C5 axial; C10 on C9 equatorial; C12 on C13 axial; hydrogen bond O1-H···O4 2.26 Å | 1.37 |
| 5 | H14-O1-C2-C3 49°; O1-C2-C3-O4 -60°; C2-C3-O4-C5 164°; C3-O4-C5-C6 67° | 2.57 |

**OCCO[C@H]1CCNC1**

| conformer | shape | relative energy (kcal/mol) |
| --- | --- | --- |
| 1 | H10-O1-C2-C3 50°; O1-C2-C3-O4 -61°; C2-C3-O4-C5 174°; C3-O4-C5-C6 78° | 0.00 |
| 2 | H10-O1-C2-C3 -53°; O1-C2-C3-O4 62°; C2-C3-O4-C5 -174°; C3-O4-C5-C6 79° | 0.11 |
| 3 | H10-O1-C2-C3 54°; O1-C2-C3-O4 -61°; C2-C3-O4-C5 180°; C3-O4-C5-C6 169° | 0.13 |
| 4 | H10-O1-C2-C3 44°; O1-C2-C3-O4 -56°; C2-C3-O4-C5 -88°; C3-O4-C5-C6 166°; hydrogen bond O1-H···O4 2.28 Å | 1.10 |